**Vibrations (calculated, isolated molecules, harmonic)**

**CC(=O)NC/C=C\C(N)=O, C6H10N2O2**

Vibrational wavenumbers, cm⁻¹: 48, 54, 75, 100, 136, 182, 239, 297, 370, 392, 426, 465, 515, 522, 591, 620, 648, 731, 767, 810, 865, 879, 990, 1007, 1016, 1062, 1088, 1112, 1141, 1242, 1288, 1317, 1359, 1394, 1409, 1446, 1480, 1491, 1496, 1565, 1655, 1694, 1729, 1748, 3061, 3072, 3137, 3149, 3149, 3152, 3192, 3465, 3664, 3684
Zero-point energy: 432 kJ/mol
Entropy at 298.15 K (vibrations below 60 cm^-1 counted as 60): 432.7 J/(mol K)
Rotational constants (GHz): 2.887, 0.721, 0.627

**CC(=O)NC/C=C\C1CC1, C8H13NO**

Vibrational wavenumbers, cm⁻¹: 13, 26, 52, 58, 114, 152, 220, 245, 306, 372, 427, 433, 536, 582, 626, 637, 762, 777, 832, 860, 909, 921, 967, 997, 1000, 1032, 1048, 1058, 1061, 1078, 1126, 1132, 1189, 1205, 1222, 1256, 1277, 1297, 1343, 1377, 1407, 1468, 1475, 1481, 1494, 1513, 1520, 1546, 1715, 1747, 3057, 3059, 3105, 3132, 3142, 3146, 3148, 3150, 3166, 3192, 3233, 3246, 3655
Zero-point energy: 522 kJ/mol
Entropy at 298.15 K (vibrations below 60 cm^-1 counted as 60): 446.8 J/(mol K)
Rotational constants (GHz): 3.737, 0.457, 0.445